Calculated conformers of CN(C)[C@H]1CO[C@H]2CCNC[C@@]2(NN)C1 (isolated molecules, atoms numbered as in the SMILES, hydrogens last, machine-learned potential, ±0.4 kJ/mol)

{"conformer": "1", "shape": "C1-N2-C4-C5 38°; C11-C12-N13-N14 179°; C12-N13-N14-H34 -93°; N2 on C4 axial; C8 on C7 equatorial; C11 on C12 axial; N13 on C12 equatorial; O6 on C7 axial; N13 on C12 axial; C15 on C12 equatorial", "delta_e_kj_per_mol": 0.0}
{"conformer": "2", "shape": "C1-N2-C4-C5 37°; C11-C12-N13-N14 61°; C12-N13-N14-H34 87°; N2 on C4 axial; C8 on C7 equatorial; C11 on C12 axial; N13 on C12 equatorial; O6 on C7 axial; N13 on C12 axial; C15 on C12 equatorial", "delta_e_kj_per_mol": 3.9}
{"conformer": "3", "shape": "C1-N2-C4-C5 -179°; C11-C12-N13-N14 -176°; C12-N13-N14-H34 27°; N2 on C4 equatorial; C8 on C7 axial; C11 on C12 equatorial; N13 on C12 axial; O6 on C7 equatorial; N13 on C12 equatorial; C15 on C12 axial; hydrogen bond N14-H···O6 2.15 Å", "delta_e_kj_per_mol": 7.5}
{"conformer": "4", "shape": "C1-N2-C4-C5 59°; C11-C12-N13-N14 74°; C12-N13-N14-H34 91°", "delta_e_kj_per_mol": 15.6}
{"conformer": "5", "shape": "C1-N2-C4-C5 166°; C11-C12-N13-N14 -179°; C12-N13-N14-H34 -95°", "delta_e_kj_per_mol": 17.1}